Vibrations, calculated (gas phase, harmonic):

**CC(=O)Nc1cccnc1C=[N+]=[N-], C8H8N4O**

Vibrational wavenumbers, cm⁻¹: 25, 36, 82, 84, 99, 152, 195, 253, 310, 340, 399, 422, 471, 492, 507, 535, 545, 567, 629, 636, 710, 767, 807, 852, 884, 958, 971, 991, 1020, 1057, 1089, 1112, 1170, 1200, 1253, 1258, 1309, 1323, 1402, 1408, 1470, 1479, 1497, 1499, 1547, 1624, 1636, 1763, 2150, 3057, 3138, 3156, 3181, 3213, 3245, 3257, 3639
Zero-point energy: 411.9 kJ/mol
Entropy at 298.15 K (vibrations below 60 cm^-1 counted as 60): 461.8 J/(mol K)
Rotational constants (GHz): 1.219, 0.562, 0.390

**OCC[C@@H](c1ccccc1)C(F)F, C10H12F2O**

Vibrational wavenumbers, cm⁻¹: 34, 46, 77, 98, 123, 177, 195, 241, 263, 286, 327, 371, 411, 487, 521, 568, 624, 632, 711, 717, 770, 781, 863, 894, 902, 934, 987, 992, 1008, 1019, 1051, 1075, 1079, 1106, 1109, 1119, 1171, 1174, 1201, 1206, 1232, 1253, 1300, 1309, 1339, 1353, 1376, 1390, 1414, 1422, 1458, 1485, 1491, 1528, 1535, 1632, 1654, 3015, 3052, 3064, 3078, 3100, 3113, 3176, 3184, 3193, 3202, 3209, 3865
Zero-point energy: 536.9 kJ/mol
Entropy at 298.15 K (vibrations below 60 cm^-1 counted as 60): 463.1 J/(mol K)
Rotational constants (GHz): 1.004, 0.602, 0.457

**C[C@@H](Cl)CC(=O)O, C4H7ClO2**

Vibrational wavenumbers, cm⁻¹: 49, 94, 167, 256, 274, 324, 388, 467, 531, 618, 664, 736, 890, 903, 944, 1046, 1117, 1156, 1169, 1241, 1271, 1318, 1375, 1418, 1428, 1464, 1500, 1507, 1814, 3048, 3066, 3109, 3121, 3135, 3144, 3767
Zero-point energy: 290.2 kJ/mol
Entropy at 298.15 K (vibrations below 60 cm^-1 counted as 60): 368.8 J/(mol K)
Rotational constants (GHz): 4.543, 1.100, 0.979

**O=C[C@@H](Cc1cc(F)cc(Br)c1)NC(=O)n1ncnn1, C11H9BrFN5O2**

Vibrational wavenumbers, cm⁻¹: 10, 22, 32, 54, 69, 93, 97, 117, 157, 178, 193, 223, 239, 245, 258, 285, 328, 358, 419, 483, 487, 506, 520, 534, 570, 594, 653, 679, 688, 717, 735, 769, 834, 848, 876, 886, 890, 901, 903, 918, 960, 1006, 1016, 1027, 1034, 1061, 1116, 1134, 1160, 1173, 1200, 1214, 1239, 1264, 1270, 1284, 1307, 1316, 1329, 1347, 1372, 1397, 1414, 1477, 1484, 1492, 1497, 1550, 1631, 1653, 1783, 1830, 2963, 3027, 3056, 3129, 3193, 3195, 3228, 3299, 3562
Zero-point energy: 532.7 kJ/mol
Entropy at 298.15 K (vibrations below 60 cm^-1 counted as 60): 577.5 J/(mol K)
Rotational constants (GHz): 0.438, 0.149, 0.134

**FC(F)(F)[C@@H]1N[C@@H]1[SiH3], C3H6F3NSi**

Vibrational wavenumbers, cm⁻¹: 52, 117, 170, 190, 262, 281, 396, 453, 533, 576, 605, 647, 695, 746, 802, 869, 938, 947, 964, 975, 1059, 1094, 1167, 1177, 1208, 1219, 1297, 1316, 1357, 1474, 2263, 2268, 2274, 3132, 3178, 3485
Zero-point energy: 240.4 kJ/mol
Entropy at 298.15 K (vibrations below 60 cm^-1 counted as 60): 378.4 J/(mol K)
Rotational constants (GHz): 2.854, 1.260, 1.092

**CCOCCc1cnn[nH]1, C6H11N3O**

Vibrational wavenumbers, cm⁻¹: 47, 64, 73, 147, 177, 192, 256, 299, 334, 435, 513, 629, 666, 712, 745, 825, 836, 845, 940, 983, 995, 1058, 1079, 1085, 1100, 1131, 1146, 1166, 1192, 1226, 1247, 1275, 1309, 1315, 1375, 1387, 1390, 1416, 1454, 1455, 1482, 1495, 1509, 1520, 1538, 1622, 2991, 2998, 3030, 3034, 3050, 3055, 3109, 3131, 3136, 3272, 3644
Zero-point energy: 467.4 kJ/mol
Entropy at 298.15 K (vibrations below 60 cm^-1 counted as 60): 416.7 J/(mol K)
Rotational constants (GHz): 2.798, 0.731, 0.605